Molecules relaxed and distorted: calculated positions (Å); atoms in the order of the SMILES, hydrogens last

# CC(=O)C[C@H](O)[C@H](O)S

Relaxed:
atom	x (Å)	y (Å)	z (Å)
C1	1.503	1.881	1.837
C2	0.428	1.441	0.883
O3	-0.487	2.178	0.569
C4	0.534	0.034	0.341
C5	-0.410	-0.212	-0.819
O6	-1.766	-0.062	-0.435
C7	-0.296	-1.602	-1.434
O8	-1.116	-1.683	-2.565
S9	-0.605	-2.934	-0.223
H10	1.632	1.140	2.625
H11	2.450	1.950	1.302
H12	1.252	2.846	2.264
H13	0.315	-0.660	1.156
H14	1.569	-0.157	0.046
H15	-0.180	0.494	-1.624
H16	-1.856	0.855	-0.151
H17	0.725	-1.771	-1.772
H18	-1.986	-1.369	-2.296
H19	-1.703	-2.369	0.295

0.224 eV higher:
atom	x (Å)	y (Å)	z (Å)
C1	1.512	1.866	1.817
C2	0.431	1.408	0.884
O3	-0.482	2.197	0.565
C4	0.554	0.016	0.322
C5	-0.390	-0.216	-0.806
O6	-1.757	-0.030	-0.448
C7	-0.291	-1.581	-1.439
O8	-1.098	-1.682	-2.553
S9	-0.606	-2.944	-0.239
H10	1.621	1.147	2.622
H11	2.426	1.948	1.291
H12	1.242	2.862	2.238
H13	0.336	-0.665	1.167
H14	1.548	-0.170	0.051
H15	-0.167	0.497	-1.617
H16	-1.906	0.859	-0.198
H17	0.719	-1.810	-1.771
H18	-1.976	-1.372	-2.282
H19	-1.724	-2.355	0.298

# CC#CCOC(=O)/C=C\NC(C)=O

Relaxed:
atom	x (Å)	y (Å)	z (Å)
C1	-2.217	1.733	-5.424
C2	-1.427	1.223	-4.308
C3	-0.785	0.800	-3.380
C4	0.010	0.282	-2.279
O5	-0.727	0.484	-1.060
C6	-0.098	0.052	0.045
O7	1.004	-0.468	0.011
C8	-0.892	0.285	1.244
C9	-0.456	-0.078	2.466
N10	0.748	-0.684	2.710
C11	1.149	-1.024	3.988
C12	2.483	-1.716	4.067
O13	0.464	-0.794	4.961
H14	-2.161	1.057	-6.275
H15	-1.857	2.711	-5.738
H16	-3.261	1.829	-5.134
H17	0.967	0.797	-2.205
H18	0.212	-0.781	-2.401
H19	-1.851	0.760	1.135
H20	-1.045	0.096	3.354
H21	1.333	-0.867	1.906
H22	3.072	-1.595	3.162
H23	3.027	-1.324	4.921
H24	2.310	-2.777	4.237

3.830 eV higher:
atom	x (Å)	y (Å)	z (Å)
C1	-2.236	1.789	-5.431
C2	-1.333	1.249	-4.343
C3	-0.724	0.769	-3.501
C4	-0.075	0.346	-2.206
O5	-0.787	0.489	-1.040
C6	-0.045	0.011	0.100
O7	0.958	-0.352	0.021
C8	-0.918	0.229	1.202
C9	-0.465	-0.114	2.533
N10	0.731	-0.690	2.591
C11	1.144	-1.086	4.068
C12	2.515	-1.745	4.066
O13	0.543	-0.772	5.108
H14	-2.136	1.071	-6.267
H15	-1.847	2.781	-5.682
H16	-3.211	1.876	-5.080
H17	0.992	0.708	-2.211
H18	0.168	-0.729	-2.480
H19	-1.911	0.756	1.136
H20	-1.102	-0.072	3.384
H21	1.415	-0.986	1.999
H22	3.080	-1.509	3.276
H23	3.056	-1.288	4.819
H24	2.329	-2.775	4.214

# CC(=O)/C=N/C(=O)CC(N)=O

Relaxed:
atom	x (Å)	y (Å)	z (Å)
C1	2.862	1.945	-0.739
C2	1.530	2.114	-1.402
O3	1.334	2.826	-2.363
C4	0.361	1.356	-0.843
N5	0.514	0.566	0.141
C6	-0.621	-0.087	0.663
O7	-1.513	0.531	1.198
C8	-0.519	-1.589	0.581
C9	-1.810	-2.397	0.560
N10	-2.840	-1.903	1.281
O11	-1.844	-3.457	-0.034
H12	2.787	2.210	0.315
H13	3.168	0.901	-0.780
H14	3.592	2.574	-1.238
H15	-0.596	1.535	-1.334
H16	0.053	-1.905	1.458
H17	0.066	-1.878	-0.288
H18	-2.812	-0.946	1.593
H19	-3.712	-2.399	1.232

0.452 eV higher:
atom	x (Å)	y (Å)	z (Å)
C1	2.862	1.945	-0.739
C2	1.530	2.114	-1.402
O3	1.334	2.826	-2.363
C4	0.361	1.356	-0.843
N5	0.514	0.566	0.141
C6	-0.621	-0.087	0.663
O7	-1.513	0.531	1.198
C8	-0.519	-1.589	0.581
C9	-1.810	-2.397	0.560
N10	-2.840	-1.903	1.281
O11	-1.842	-3.372	0.014
H12	2.787	2.210	0.315
H13	3.168	0.901	-0.780
H14	3.592	2.574	-1.238
H15	-0.596	1.535	-1.334
H16	0.053	-1.905	1.458
H17	0.066	-1.878	-0.288
H18	-2.812	-0.946	1.593
H19	-3.712	-2.399	1.232